Enthalpies of isomers, calculated (isolated molecules, 298.15 K)

**C10H14O (±0.2 kcal/mol)**

isomer: ΔH relative to the lowest isomer listed (kcal/mol)
C#C[C@@H](C=C)C[C@@H](C=C)CO: 0.4
C#C[C@@H](C=C)C[C@H](C=C)CO: 0.0

**C7H10O6S (±0.6 kcal/mol)**

COC(=O)COC(=O)/C=C/S(C)(=O)=O: 27.6
COC(=O)/C=C/C(=O)OCS(C)(=O)=O: 26.4
COC(=O)CC(=O)C(=O)CS(C)(=O)=O: 23.6
CS(=O)(=O)C(=O)/C=C/[C@@H](O)CC(=O)O: 23.2
CC(=O)O/C=C/C(=O)OCS(C)(=O)=O: 21.7
CC(=O)OC(=O)/C=C/[C@@H](O)S(C)(=O)=O: 21.1
CC(=O)OCC(=O)OC(=O)C[S@@](C)=O: 13.7
CS(=O)(=O)COC(=O)/C=C\CC(=O)O: 12.8
CS(=O)(=O)/C(O)=C/C(=O)CCC(=O)O: 11.2
CS(=O)(=O)CC(=O)C(=O)CCC(=O)O: 10.1
CS(=O)(=O)CC(=O)/C=C(\O)CC(=O)O: 6.1
CC(=O)O[C@@H]1C[C@@H](S(C)(=O)=O)C(=O)O1: 0.0

**C10H17N3O (±0.2 kcal/mol)**

CO[C@@H]1CC[C@H](NCc2c[nH]cn2)C1: 0.4
CO[C@@H]1CC[C@@H](NCc2c[nH]cn2)C1: 0.0

**C7H11NO3 (±0.2 kcal/mol)**

NC(=O)[C@@H]1CCC[C@@H]1C(=O)O: 2.8
NC(=O)[C@@H]1CCC[C@H]1C(=O)O: 0.0

**C10H17NO4S (±0.3 kcal/mol)**

CO[C@@H](C)OC[C@H](c1cc[nH]c1)S(C)(=O)=O: 0.4
CO[C@@H](C)OC[C@@H](c1cc[nH]c1)S(C)(=O)=O: 0.0

**C12H22N2 (±0.2 kcal/mol)**

C1CC[C@@H]2N[C@H]3CCC[C@@H]3[C@@H]2CNC1: 8.5
C1CC[C@@H]2N[C@@H]3CCC[C@H]3[C@@H]2CNC1: 6.8
C1CC[C@@H]2N[C@@H]3CCC[C@H]3[C@H]2CNC1: 6.6
C1CC[C@@H]2N[C@@H]3CCC[C@@H]3[C@@H]2CNC1: 0.0